## Vibrations of O=C(CC(F)F)NO, C3H5F2NO2 (computed, gas phase, harmonic)

Harmonic vibrations (cm^-1): 35, 72, 130, 250, 295, 349, 409, 421, 454, 488, 566, 664, 782, 901, 986, 1033, 1104, 1124, 1148, 1215, 1292, 1334, 1406, 1430, 1448, 1477, 1574, 1737, 3079, 3127, 3144, 3590, 3630
Zero-point energy: 243.4 kJ/mol
Entropy at 298.15 K (vibrations below 60 cm^-1 counted as 60): 376.0 J/(mol K)
Rotational constants (GHz): 4.694, 1.051, 0.995